**Conformers, calculated (gas phase, atoms numbered as in the SMILES, hydrogens last, machine-learned potential, ±0.004 eV)**

CN(C)CN(C)/C=C\CCl

| conformer | shape | relative energy (eV) |
| --- | --- | --- |
| 1 | C1-N2-C4-N5 67°; N2-C4-N5-C6 62°; C4-N5-C7-C8 164°; C7-C8-C9-Cl10 90° | 0.000 |
| 2 | C1-N2-C4-N5 63°; N2-C4-N5-C6 -114°; C4-N5-C7-C8 -25°; C7-C8-C9-Cl10 99° | 0.011 |
| 3 | C1-N2-C4-N5 -62°; N2-C4-N5-C6 89°; C4-N5-C7-C8 162°; C7-C8-C9-Cl10 -72° | 0.038 |
| 4 | C1-N2-C4-N5 -64°; N2-C4-N5-C6 -91°; C4-N5-C7-C8 -169°; C7-C8-C9-Cl10 -97° | 0.039 |

CN(C)CN(C)/C=C/CO

| conformer | shape | relative energy (eV) |
| --- | --- | --- |
| 1 | C1-N2-C4-N5 -66°; N2-C4-N5-C6 -59°; C4-N5-C7-C8 -160°; C7-C8-C9-O10 112°; C8-C9-O10-H26 -47° | 0.000 |
| 2 | C1-N2-C4-N5 64°; N2-C4-N5-C6 -85°; C4-N5-C7-C8 -172°; C7-C8-C9-O10 -114°; C8-C9-O10-H26 46° | 0.045 |
| 3 | C1-N2-C4-N5 -175°; N2-C4-N5-C6 -97°; C4-N5-C7-C8 -165°; C7-C8-C9-O10 -115°; C8-C9-O10-H26 48° | 0.057 |
| 4 | C1-N2-C4-N5 -175°; N2-C4-N5-C6 -100°; C4-N5-C7-C8 -166°; C7-C8-C9-O10 112°; C8-C9-O10-H26 -47° | 0.062 |

CN(C)CN(C)/C=C/P(C)C

| conformer | shape | relative energy (eV) |
| --- | --- | --- |
| 1 | C1-N2-C4-N5 -67°; N2-C4-N5-C6 -60°; C4-N5-C7-C8 -162°; C7-C8-P9-C10 129° | 0.000 |
| 2 | C1-N2-C4-N5 169°; N2-C4-N5-C6 -68°; C4-N5-C7-C8 161°; C7-C8-P9-C10 131° | 0.015 |
| 3 | C1-N2-C4-N5 62°; N2-C4-N5-C6 84°; C4-N5-C7-C8 171°; C7-C8-P9-C10 130° | 0.039 |
| 4 | C1-N2-C4-N5 -169°; N2-C4-N5-C6 58°; C4-N5-C7-C8 7°; C7-C8-P9-C10 133° | 0.100 |
| 5 | C1-N2-C4-N5 67°; N2-C4-N5-C6 59°; C4-N5-C7-C8 160°; C7-C8-P9-C10 15° | 0.106 |

CN(C)CN(C)/C=C\P(C)C

| conformer | shape | relative energy (eV) |
| --- | --- | --- |
| 1 | C1-N2-C4-N5 -65°; N2-C4-N5-C6 -62°; C4-N5-C7-C8 -166°; C7-C8-P9-C10 -127° | 0.000 |
| 2 | C1-N2-C4-N5 63°; N2-C4-N5-C6 -87°; C4-N5-C7-C8 -172°; C7-C8-P9-C10 -130° | 0.028 |
| 3 | C1-N2-C4-N5 63°; N2-C4-N5-C6 86°; C4-N5-C7-C8 169°; C7-C8-P9-C10 -126° | 0.028 |
| 4 | C1-N2-C4-N5 -68°; N2-C4-N5-C6 -60°; C4-N5-C7-C8 7°; C7-C8-P9-C10 -126° | 0.078 |

CN(C)CN(C)/C=C/S(C)(=O)=O

| conformer | shape | relative energy (eV) |
| --- | --- | --- |
| 1 | C1-N2-C4-N5 170°; N2-C4-N5-C6 -61°; C4-N5-C7-C8 -168°; C7-C8-S9-C10 109° | 0.000 |
| 2 | C1-N2-C4-N5 -68°; N2-C4-N5-C6 -62°; C4-N5-C7-C8 -171°; C7-C8-S9-C10 -111° | 0.012 |
| 3 | C1-N2-C4-N5 168°; N2-C4-N5-C6 -64°; C4-N5-C7-C8 179°; C7-C8-S9-C10 -111° | 0.015 |

CN(C)CN(C)/C=C/[Si](C)(C)C

| conformer | shape | relative energy (eV) |
| --- | --- | --- |
| 1 | C1-N2-C4-N5 171°; N2-C4-N5-C6 -60°; C4-N5-C7-C8 -163°; C7-C8-Si9-C10 -126° | 0.000 |
| 2 | C1-N2-C4-N5 -170°; N2-C4-N5-C6 69°; C4-N5-C7-C8 -164°; C7-C8-Si9-C10 -124° | 0.018 |
| 3 | C1-N2-C4-N5 64°; N2-C4-N5-C6 -85°; C4-N5-C7-C8 -173°; C7-C8-Si9-C10 -128° | 0.040 |
| 4 | C1-N2-C4-N5 -66°; N2-C4-N5-C6 -59°; C4-N5-C7-C8 -161°; C7-C8-Si9-C10 174° | 0.053 |
| 5 | C1-N2-C4-N5 -174°; N2-C4-N5-C6 -100°; C4-N5-C7-C8 -169°; C7-C8-Si9-C10 -124° | 0.071 |